Pair of linked rings of single atoms of C and N, C12N12, calculated

Start (Å):
C (2.86, -0.06, 0.03); C (2.31, 1.29, 0.00); C (1.34, 2.25, -0.10); C (0.02, 2.63, -0.00); C (-1.37, 2.42, 0.03); C (-2.36, 1.20, 0.02); C (-2.70, -0.02, 0.02); C (-2.29, -1.21, -0.02); C (-1.44, -2.44, 0.07); C (0.04, -2.69, 0.02); C (1.35, -2.23, -0.05); C (2.41, -1.35, 0.08); N (5.55, 0.02, 0.04); N (5.00, 0.02, 1.36); N (4.04, -0.03, 2.26); N (2.89, -0.07, 2.61); N (1.44, 0.12, 2.35); N (0.53, 0.10, 1.37); N (0.17, 0.03, -0.02); N (0.60, 0.05, -1.28); N (1.43, -0.02, -2.41); N (2.70, -0.02, -2.64); N (4.21, -0.02, -2.24); N (5.07, -0.01, -1.40)

Relaxed: C12, N6 and 3 N2
Energy released: 3003 kJ/mol, ±2%

Heated to 2200 K, 1.5 ps at each temperature: C12 and 6 N2

* * *

Spiral of single atoms of B and N, B13N15

Start (Å):
B -1.41 -0.06 -0.10
B -1.14 -1.38 0.07
N 0.10 -2.12 0.01
B 1.51 -1.87 -0.03
N 2.48 -0.86 -0.08
N 2.63 0.53 0.09
B 2.41 1.94 -0.02
N 1.38 2.86 0.01
B 0.03 3.42 -0.01
N -1.32 3.32 0.00
N -2.76 2.65 -0.12
B -3.55 1.66 0.07
B -4.10 0.36 0.02
N -3.99 -1.06 0.05
N -3.69 -2.56 0.05
B -2.75 -3.59 -0.03
N -1.57 -4.33 -0.01
N -0.20 -4.69 -0.02
B 1.30 -4.72 -0.09
N 2.62 -4.42 0.02
B 3.52 -3.58 0.09
N 4.74 -2.50 0.04
N 5.33 -1.22 -0.04
B 5.51 0.19 -0.04
B 5.39 1.76 0.01
B 4.95 3.02 -0.02
N 3.98 4.06 0.00
N 3.11 5.15 0.04

Relaxed: B13N15
Energy released: 2818 kJ/mol, ±2%

Heated to 2200 K, 1.5 ps at each temperature: B13N13 and N2